**Enthalpies of isomers (calculated, gas phase, 298.15 K)**

C7H5NO4 (±0.02 eV):

{"isomer": "O=C(O)c1cccc(C(=O)O)n1", "enthalpy_above_the_lowest_of_these_ev": 0.000}
{"isomer": "O=C(O)c1cncc(C(=O)O)c1", "enthalpy_above_the_lowest_of_these_ev": 0.042}
{"isomer": "O=C(O)c1ccc([N+](=O)[O-])cc1", "enthalpy_above_the_lowest_of_these_ev": 3.101}
{"isomer": "O=C(O)c1ccccc1[N+](=O)[O-]", "enthalpy_above_the_lowest_of_these_ev": 3.381}

C13H18ClF3N4O2 (±0.014 eV):

{"isomer": "C#CN1CC[C@H]2O[C@H](NC(C)=O)[C@@](N)(CN)[C@@]2(C(F)(F)F)[C@H]1Cl", "enthalpy_above_the_lowest_of_these_ev": 0.000}
{"isomer": "C#CN1CC[C@H]2O[C@H](NC(C)=O)[C@@](N)(CN)[C@]2(C(F)(F)F)[C@@H]1Cl", "enthalpy_above_the_lowest_of_these_ev": 0.279}
{"isomer": "C#CN1CC[C@H]2O[C@H](NC(C)=O)[C@@](N)(CN)[C@]2(C(F)(F)F)[C@H]1Cl", "enthalpy_above_the_lowest_of_these_ev": 0.282}
{"isomer": "C#CN1CC[C@H]2O[C@@H](NC(C)=O)[C@](N)(CN)[C@]2(C(F)(F)F)[C@H]1Cl", "enthalpy_above_the_lowest_of_these_ev": 0.437}

C6H12O2 (±0.008 eV):

{"isomer": "CO[C@H]1C[C@H]1CCO", "enthalpy_above_the_lowest_of_these_ev": 0.000}
{"isomer": "CO[C@H]1C[C@@H]1CCO", "enthalpy_above_the_lowest_of_these_ev": 0.024}